Calculated isomers of C5H7NO5 (gas phase, 298.15 K, machine-learned potential, ±0.02 eV)

isomer: relative enthalpy (eV)
O=CN[C@H](CC(=O)O)C(=O)O: 0.000
CC(=O)O[C@H](NC=O)C(=O)O: 0.391
COC(=O)[C@H](NC=O)C(=O)O: 0.575
N[C@H](C(=O)O)C(=O)OCC=O: 1.223
O=C(O)[C@H]1CO[C@H]([N+](=O)[O-])C1: 3.755
O=C(O)[C@H]1C[C@H]([N+](=O)[O-])CO1: 3.953